Conformers, calculated (gas phase, atoms numbered as in the SMILES, hydrogens last, ±0.4 kJ/mol)

N#CC[C@H](CCc1ccccc1)N=O:

{"conformer": "1", "shape": "C2-C3-C4-C5 -58°; C3-C4-C5-C6 -72°; C4-C5-C6-C7 63°; C5-C6-C7-C8 -119°; C3-C4-N13-O14 2°", "energy_above_the_lowest_kj_per_mol": 0.0}
{"conformer": "2", "shape": "C2-C3-C4-C5 -63°; C3-C4-C5-C6 171°; C4-C5-C6-C7 -63°; C5-C6-C7-C8 -69°; C3-C4-N13-O14 -139°", "energy_above_the_lowest_kj_per_mol": 0.4}
{"conformer": "3", "shape": "C2-C3-C4-C5 -55°; C3-C4-C5-C6 -54°; C4-C5-C6-C7 -176°; C5-C6-C7-C8 -86°; C3-C4-N13-O14 1°", "energy_above_the_lowest_kj_per_mol": 0.5}
{"conformer": "4", "shape": "C2-C3-C4-C5 -179°; C3-C4-C5-C6 170°; C4-C5-C6-C7 -66°; C5-C6-C7-C8 -75°; C3-C4-N13-O14 -139°", "energy_above_the_lowest_kj_per_mol": 2.9}
{"conformer": "5", "shape": "C2-C3-C4-C5 51°; C3-C4-C5-C6 167°; C4-C5-C6-C7 -65°; C5-C6-C7-C8 105°; C3-C4-N13-O14 -139°", "energy_above_the_lowest_kj_per_mol": 3.6}

N#CC[C@H](CO)N=O:

{"conformer": "1", "shape": "C2-C3-C4-C5 -62°; C3-C4-C5-O6 -55°; C4-C5-O6-H14 180°; C3-C4-N7-O8 -1°", "energy_above_the_lowest_kj_per_mol": 0.0}
{"conformer": "2", "shape": "C2-C3-C4-C5 -168°; C3-C4-C5-O6 -53°; C4-C5-O6-H14 -171°; C3-C4-N7-O8 1°", "energy_above_the_lowest_kj_per_mol": 5.7}
{"conformer": "3", "shape": "C2-C3-C4-C5 -64°; C3-C4-C5-O6 -52°; C4-C5-O6-H14 -174°; C3-C4-N7-O8 151°", "energy_above_the_lowest_kj_per_mol": 5.9}
{"conformer": "4", "shape": "C2-C3-C4-C5 57°; C3-C4-C5-O6 59°; C4-C5-O6-H14 -175°; C3-C4-N7-O8 129°", "energy_above_the_lowest_kj_per_mol": 7.6}
{"conformer": "5", "shape": "C2-C3-C4-C5 -176°; C3-C4-C5-O6 -51°; C4-C5-O6-H14 -66°; C3-C4-N7-O8 -116°", "energy_above_the_lowest_kj_per_mol": 8.1}

N#CC[C@H](C[SiH3])N=O:

{"conformer": "1", "shape": "C2-C3-C4-C5 -58°; C3-C4-C5-Si6 -55°; C3-C4-N7-O8 1°", "energy_above_the_lowest_kj_per_mol": 0.0}
{"conformer": "2", "shape": "C2-C3-C4-C5 47°; C3-C4-C5-Si6 62°; C3-C4-N7-O8 -141°", "energy_above_the_lowest_kj_per_mol": 0.4}
{"conformer": "3", "shape": "C2-C3-C4-C5 -63°; C3-C4-C5-Si6 174°; C3-C4-N7-O8 -140°", "energy_above_the_lowest_kj_per_mol": 0.6}
{"conformer": "4", "shape": "C2-C3-C4-C5 -179°; C3-C4-C5-Si6 71°; C3-C4-N7-O8 -136°", "energy_above_the_lowest_kj_per_mol": 1.6}
{"conformer": "5", "shape": "C2-C3-C4-C5 -178°; C3-C4-C5-Si6 174°; C3-C4-N7-O8 -141°", "energy_above_the_lowest_kj_per_mol": 4.0}

N#CC[C@H](F)N=O:

{"conformer": "1", "shape": "C2-C3-C4-F5 -67°; C3-C4-N6-O7 122°", "energy_above_the_lowest_kj_per_mol": 0.0}
{"conformer": "2", "shape": "C2-C3-C4-F5 -66°; C3-C4-N6-O7 -65°", "energy_above_the_lowest_kj_per_mol": 0.9}
{"conformer": "3", "shape": "C2-C3-C4-F5 -171°; C3-C4-N6-O7 123°", "energy_above_the_lowest_kj_per_mol": 2.3}
{"conformer": "4", "shape": "C2-C3-C4-F5 60°; C3-C4-N6-O7 124°", "energy_above_the_lowest_kj_per_mol": 2.3}
{"conformer": "5", "shape": "C2-C3-C4-F5 -175°; C3-C4-N6-O7 -94°", "energy_above_the_lowest_kj_per_mol": 3.4}

N#CC[C@H](N=O)OC(F)(F)F:

{"conformer": "1", "shape": "C2-C3-C4-N5 -170°; C3-C4-N5-O6 -121°; C3-C4-O7-C8 -145°; C4-O7-C8-F9 -173°", "energy_above_the_lowest_kj_per_mol": 0.0}
{"conformer": "2", "shape": "C2-C3-C4-N5 -63°; C3-C4-N5-O6 -124°; C3-C4-O7-C8 -142°; C4-O7-C8-F9 -52°", "energy_above_the_lowest_kj_per_mol": 3.3}
{"conformer": "3", "shape": "C2-C3-C4-N5 -68°; C3-C4-N5-O6 97°; C3-C4-O7-C8 -158°; C4-O7-C8-F9 -174°", "energy_above_the_lowest_kj_per_mol": 4.1}
{"conformer": "4", "shape": "C2-C3-C4-N5 61°; C3-C4-N5-O6 68°; C3-C4-O7-C8 -152°; C4-O7-C8-F9 -53°", "energy_above_the_lowest_kj_per_mol": 6.3}

N#CC[C@H](N=O)c1ccc(F)cc1:

{"conformer": "1", "shape": "C2-C3-C4-N5 -173°; C3-C4-N5-O6 -10°; C3-C4-C7-C8 -110°", "energy_above_the_lowest_kj_per_mol": 0.0}
{"conformer": "2", "shape": "C2-C3-C4-N5 -66°; C3-C4-N5-O6 -12°; C3-C4-C7-C8 -117°", "energy_above_the_lowest_kj_per_mol": 2.7}
{"conformer": "3", "shape": "C2-C3-C4-N5 -179°; C3-C4-N5-O6 121°; C3-C4-C7-C8 66°", "energy_above_the_lowest_kj_per_mol": 2.8}
{"conformer": "4", "shape": "C2-C3-C4-N5 62°; C3-C4-N5-O6 115°; C3-C4-C7-C8 72°", "energy_above_the_lowest_kj_per_mol": 6.6}
{"conformer": "5", "shape": "C2-C3-C4-N5 55°; C3-C4-N5-O6 132°; C3-C4-C7-C8 -174°", "energy_above_the_lowest_kj_per_mol": 11.5}